# Bond lengths and angles of CC(=O)[C@@H]1N[C@@H](C)C[C@H]1/N=N/[C@H]1CCCC[C@@H](C(=O)O)CC1, calculated (gas phase, atoms numbered as in the SMILES, hydrogens last)

bond: length (Å)
C1-C2: 1.505
C2=O3: 1.212
C2-C4: 1.524
C4-N5: 1.456
N5-C6: 1.468
C6-C7: 1.513
C6-C8: 1.520
C8-C9: 1.524
C9-N10: 1.464
N10=N11: 1.239
N11-C12: 1.474
C12-C13: 1.533
C13-C14: 1.535
C14-C15: 1.529
C15-C16: 1.530
C16-C17: 1.542
C17-C18: 1.508
C18=O19: 1.204
C18-O20: 1.353
C17-C21: 1.540
C21-C22: 1.523
C9-C4: 1.551
C22-C12: 1.522
C1-H23: 1.091
C1-H24: 1.091
C1-H25: 1.086
C4-H26: 1.096
N5-H27: 1.013
C6-H28: 1.099
C7-H29: 1.090
C7-H30: 1.089
C7-H31: 1.089
C8-H32: 1.088
C8-H33: 1.091
C9-H34: 1.093
C12-H35: 1.094
C13-H36: 1.090
C13-H37: 1.092
C14-H38: 1.091
C14-H39: 1.092
C15-H40: 1.094
C15-H41: 1.092
C16-H42: 1.092
C16-H43: 1.091
C17-H44: 1.088
O20-H45: 0.965
C21-H46: 1.092
C21-H47: 1.093
C22-H48: 1.090
C22-H49: 1.092

angle: value (degrees)
C1-C2-O3: 122.4
C1-C2-C4: 116.6
O3-C2-C4: 120.9
C2-C4-N5: 113.5
C2-C4-C9: 110.8
N5-C4-C9: 106.0
C4-N5-C6: 108.1
N5-C6-C7: 111.4
N5-C6-C8: 101.5
C7-C6-C8: 114.5
C6-C8-C9: 102.6
C8-C9-N10: 111.7
C8-C9-C4: 103.1
N10-C9-C4: 110.2